Calculated conformers (isolated molecules, atoms numbered as in the SMILES, hydrogens last, ±0.4 kJ/mol)

CN(C)[C@H]1C(=O)NC(=O)[C@@H]1C(F)F

| conformer | shape | relative energy (kJ/mol) |
| --- | --- | --- |
| 1 | C1-N2-C4-C5 79°; C8-C10-C11-F12 180° | 0.0 |
| 2 | C1-N2-C4-C5 -60°; C8-C10-C11-F12 178° | 4.7 |
| 3 | C1-N2-C4-C5 175°; C8-C10-C11-F12 -65° | 5.2 |
| 4 | C1-N2-C4-C5 79°; C8-C10-C11-F12 -53° | 8.9 |
| 5 | C1-N2-C4-C5 76°; C8-C10-C11-F12 65° | 12.4 |

COc1cnnc(O[C@H](C)c2ccccc2)n1

| conformer | shape | relative energy (kJ/mol) |
| --- | --- | --- |
| 1 | C1-O2-C3-C4 180°; N6-C7-O8-C9 7°; C7-O8-C9-C10 -165°; O8-C9-C11-C12 52° | 0.0 |
| 2 | C1-O2-C3-C4 -180°; N6-C7-O8-C9 -2°; C7-O8-C9-C10 -80°; O8-C9-C11-C12 32° | 2.7 |
| 3 | C1-O2-C3-C4 180°; N6-C7-O8-C9 0°; C7-O8-C9-C10 -82°; O8-C9-C11-C12 -138° | 2.8 |
| 4 | C1-O2-C3-C4 177°; N6-C7-O8-C9 -174°; C7-O8-C9-C10 -170°; O8-C9-C11-C12 -145° | 4.3 |

C#CC[C@H]1C(=O)NC(=O)[C@H]1c1ccc(Cl)cc1

| conformer | shape | relative energy (kJ/mol) |
| --- | --- | --- |
| 1 | C2-C3-C4-C5 171°; C8-C10-C11-C12 -135° | 0.0 |
| 2 | C2-C3-C4-C5 -55°; C8-C10-C11-C12 -162° | 1.1 |
| 3 | C2-C3-C4-C5 169°; C8-C10-C11-C12 -142° | 5.9 |
| 4 | C2-C3-C4-C5 66°; C8-C10-C11-C12 -158° | 11.2 |
| 5 | C2-C3-C4-C5 77°; C8-C10-C11-C12 -130° | 11.4 |

C#CC[C@H]1C(=O)NC(=O)[C@@H]1c1ccc(Cl)cc1

| conformer | shape | relative energy (kJ/mol) |
| --- | --- | --- |
| 1 | C2-C3-C4-C5 -67°; C8-C10-C11-C12 140° | 0.0 |
| 2 | C2-C3-C4-C5 179°; C8-C10-C11-C12 127° | 3.6 |
| 3 | C2-C3-C4-C5 74°; C8-C10-C11-C12 -49° | 13.8 |
| 4 | C2-C3-C4-C5 79°; C8-C10-C11-C12 -124° | 15.3 |

N[C@H]([SiH3])C(=O)NCS

| conformer | shape | relative energy (kJ/mol) |
| --- | --- | --- |
| 1 | H9-N1-C2-Si3 -41°; N1-C2-C4-O5 -172°; C2-C4-N6-C7 170°; C4-N6-C7-S8 -74°; N6-C7-S8-H18 70° | 0.0 |
| 2 | H9-N1-C2-Si3 -40°; N1-C2-C4-O5 -162°; C2-C4-N6-C7 -175°; C4-N6-C7-S8 75°; N6-C7-S8-H18 -70° | 1.1 |
| 3 | H9-N1-C2-Si3 -83°; N1-C2-C4-O5 173°; C2-C4-N6-C7 -173°; C4-N6-C7-S8 74°; N6-C7-S8-H18 -70° | 2.0 |
| 4 | H9-N1-C2-Si3 35°; N1-C2-C4-O5 162°; C2-C4-N6-C7 172°; C4-N6-C7-S8 -75°; N6-C7-S8-H18 70° | 2.3 |
| 5 | H9-N1-C2-Si3 78°; N1-C2-C4-O5 20°; C2-C4-N6-C7 -168°; C4-N6-C7-S8 73°; N6-C7-S8-H18 -70° | 7.9 |

CCCC(O)(O)CCl

| conformer | shape | relative energy (kJ/mol) |
| --- | --- | --- |
| 1 | C1-C2-C3-C4 -179°; C2-C3-C4-O5 61°; C3-C4-O5-H16 172°; C3-C4-O6-H17 68°; C3-C4-C7-Cl8 -171° | 0.0 |
| 2 | C1-C2-C3-C4 -174°; C2-C3-C4-O5 179°; C3-C4-O5-H16 171°; C3-C4-O6-H17 -173°; C3-C4-C7-Cl8 -178° | 1.4 |
| 3 | C1-C2-C3-C4 174°; C2-C3-C4-O5 -58°; C3-C4-O5-H16 173°; C3-C4-O6-H17 66°; C3-C4-C7-Cl8 -173° | 1.5 |
| 4 | C1-C2-C3-C4 -177°; C2-C3-C4-O5 63°; C3-C4-O5-H16 168°; C3-C4-O6-H17 -45°; C3-C4-C7-Cl8 -54° | 4.8 |
| 5 | C1-C2-C3-C4 -68°; C2-C3-C4-O5 74°; C3-C4-O5-H16 169°; C3-C4-O6-H17 -171°; C3-C4-C7-Cl8 -178° | 5.8 |